Electron affinities of radicals, calculated (gas phase, 298.15 K, from a machine-learned potential, ±0.02 eV):

radical,anion,electron affinity (eV)
[CH2]C(=O)CC(=O)CC(C)C,[CH2-]C(=O)CC(=O)CC(C)C,2.280
CC(=O)[CH]C(=O)CC(C)C,CC(=O)[CH-]C(=O)CC(C)C,2.919
CC(=O)CC(=O)[CH]C(C)C,CC(=O)CC(=O)[CH-]C(C)C,2.174
[CH2]C(=O)CC(=O)CC(F)(F)F,[CH2-]C(=O)CC(=O)CC(F)(F)F,2.580
CC(=O)[CH]C(=O)CC(F)(F)F,CC(=O)[CH-]C(=O)CC(F)(F)F,3.192
CC(=O)CC(=O)[CH]C(F)(F)F,CC(=O)CC(=O)[CH-]C(F)(F)F,3.113
[CH2]C(=O)CC(=O)CC=[N+]=[N-],[CH2-]C(=O)CC(=O)CC=[N+]=[N-],2.496
CC(=O)[CH]C(=O)CC=[N+]=[N-],CC(=O)[CH-]C(=O)CC=[N+]=[N-],3.127
CC(=O)CC(=O)[CH]C=[N+]=[N-],CC(=O)CC(=O)[CH-]C=[N+]=[N-],1.936
[CH2]C(=O)CC(=O)CCN,[CH2-]C(=O)CC(=O)CCN,2.374
CC(=O)[CH]C(=O)CCN,CC(=O)[CH-]C(=O)CCN,2.909
CC(=O)CC(=O)[CH]CN,CC(=O)CC(=O)[CH-]CN,2.270
CC(=O)CC(=O)CC[NH],CC(=O)CC(=O)CC[NH-],1.561